Reaction energies (calculated, gas phase, 298.15 K, machine-learned potential, ±2 kJ/mol)

reaction	heat of reaction (kJ/mol)
C#CCC(=S)CS + hydrogen, [H][H] -> C=CCC(=S)CS	-173
C#CCC(=S)CS(C)=O + methane, C -> C#CCC(C)=S + dimethyl sulfoxide, CS(C)=O	15
C#CCC(C)=S + hydrogen, [H][H] -> C=CCC(C)=S	-173
C#CCCC(=S)CC + methane, C -> C#CCCC=S + propane, CCC	34
C=C(C)C(C)=S + hydrogen chloride, Cl -> CC(=S)C(C)CCl	-44
C=C(C)CC([SiH3])=S + water, O -> CC(CO)CC([SiH3])=S	-31
C=CCC(C)=S + hydrogen bromide, Br -> CC(=S)CCCBr	-73
C=CCCC(=S)C(N)=O + bromine, BrBr -> NC(=O)C(=S)CCC(Br)CBr	-124